Bond strengths, calculated (gas phase, 298.15 K, some bonds left out, ±0.7 kcal/mol)

CS(=O)(=O)C(c1ncn[nH]1)C(O)C(=O)Nc1cnccn1

| bond | radicals formed | bond dissociation enthalpy (kcal/mol) |
| --- | --- | --- |
| C-H | CS(=O)(=O)C(c1n[c]n[nH]1)C(O)C(=O)Nc1cnccn1 + [H] (hydrogen atom) | 119.8 |
| C-N | CS(=O)(=O)C(c1ncn[nH]1)C(O)C([NH])=O + [c]1cnccn1 | 114.9 |
| C-C | CS(=O)(=O)[CH]C(O)C(=O)Nc1cnccn1 + [c]1ncn[nH]1 | 114.3 |
| N-H | CS(=O)(=O)C(C1=NC=N[N]1)C(O)C(=O)Nc1cnccn1 + [H] (hydrogen atom) | 113.8 |
| O-H | CS(=O)(=O)C(c1ncn[nH]1)C([O])C(=O)Nc1cnccn1 + [H] (hydrogen atom) | 110.0 |
| C-H | CS(=O)(=O)C(c1ncn[nH]1)C(O)C(=O)Nc1cn[c]cn1 + [H] (hydrogen atom) | 108.8 |
| C-H | CS(=O)(=O)C(c1ncn[nH]1)C(O)C(=O)Nc1[c]nccn1 + [H] (hydrogen atom) | 108.8 |
| C-H | CS(=O)(=O)C(c1ncn[nH]1)C(O)C(=O)Nc1cnc[c]n1 + [H] (hydrogen atom) | 108.2 |
| N-H | CS(=O)(=O)C(c1ncn[nH]1)C(O)C(=O)[N]c1cnccn1 + [H] (hydrogen atom) | 107.4 |
| C-H | [CH2]S(=O)(=O)C(c1ncn[nH]1)C(O)C(=O)Nc1cnccn1 + [H] (hydrogen atom) | 104.8 |
| C-O | CS(=O)(=O)C([CH]C(=O)Nc1cnccn1)c1ncn[nH]1 + [OH] (hydroxyl radical) | 96.6 |
| C-N | CS(=O)(=O)C(c1ncn[nH]1)C(O)[C]=O + [NH]c1cnccn1 | 91.4 |
| C-H | CS(=O)(=O)[C](c1ncn[nH]1)C(O)C(=O)Nc1cnccn1 + [H] (hydrogen atom) | 91.0 |
| C-H | CS(=O)(=O)C([C](O)C(=O)Nc1cnccn1)c1ncn[nH]1 + [H] (hydrogen atom) | 87.0 |
| C-C | CS(=O)(=O)C([CH]O)c1ncn[nH]1 + O=[C]Nc1cnccn1 | 84.8 |
| C-S | [CH3] (methyl radical) + O=C(Nc1cnccn1)C(O)C(c1ncn[nH]1)[S](=O)=O | 74.7 |
| C-C | CS(=O)(=O)[CH]c1ncn[nH]1 + O=C([CH]O)Nc1cnccn1 | 70.5 |
| C-S | C[S](=O)=O + O=C(Nc1cnccn1)C(O)[CH]c1ncn[nH]1 | 62.9 |

CS(=O)(=O)C1(C#N)CCCCCC1

| bond | radicals formed | bond dissociation enthalpy (kcal/mol) |
| --- | --- | --- |
| C-C | CS(=O)(=O)[C]1CCCCCC1 + [C]#N | 110.8 |
| C-H | [CH2]S(=O)(=O)C1(C#N)CCCCCC1 + [H] (hydrogen atom) | 104.3 |
| C-H | CS(=O)(=O)C1(C#N)CC[CH]CCC1 + [H] (hydrogen atom) | 96.4 |
| C-H | CS(=O)(=O)C1(C#N)C[CH]CCCC1 + [H] (hydrogen atom) | 96.3 |
| C-H | CS(=O)(=O)C1(C#N)[CH]CCCCC1 + [H] (hydrogen atom) | 95.1 |
| C-S | [CH3] (methyl radical) + N#CC1([S](=O)=O)CCCCCC1 | 72.2 |
| C-S | C[S](=O)=O + N#C[C]1CCCCCC1 | 56.3 |

CS(=O)(=O)C1(C=Nc2nccn2CCCO)CCC1

| bond | radicals formed | bond dissociation enthalpy (kcal/mol) |
| --- | --- | --- |
| C-H | CS(=O)(=O)C1(C=Nc2nc[c]n2CCCO)CCC1 + [H] (hydrogen atom) | 120.1 |
| C-H | CS(=O)(=O)C1(C=Nc2n[c]cn2CCCO)CCC1 + [H] (hydrogen atom) | 117.0 |
| O-H | CS(=O)(=O)C1(C=Nc2nccn2CCC[O])CCC1 + [H] (hydrogen atom) | 108.5 |
| C-N | CS(=O)(=O)C1(C=[N])CCC1 + OCCCn1[c]ncc1 | 104.5 |
| C-H | [CH2]S(=O)(=O)C1(C=Nc2nccn2CCCO)CCC1 + [H] (hydrogen atom) | 104.2 |
| C-H | CS(=O)(=O)C1(C=Nc2nccn2C[CH]CO)CCC1 + [H] (hydrogen atom) | 101.9 |
| C-H | CS(=O)(=O)C1(C=Nc2nccn2CCCO)C[CH]C1 + [H] (hydrogen atom) | 100.9 |
| C-H | CS(=O)(=O)C1([C]=Nc2nccn2CCCO)CCC1 + [H] (hydrogen atom) | 100.1 |
| C-H | CS(=O)(=O)C1(C=Nc2nccn2CCCO)[CH]CC1 + [H] (hydrogen atom) | 99.3 |
| C-C | CS(=O)(=O)[C]1CCC1 + [CH]=Nc1nccn1CCCO | 99.1 |
| C-H | CS(=O)(=O)C1(C=Nc2nccn2[CH]CCO)CCC1 + [H] (hydrogen atom) | 98.7 |
| C-O | [CH2]CCn1ccnc1N=CC1(S(C)(=O)=O)CCC1 + [OH] (hydroxyl radical) | 98.5 |
| C-H | CS(=O)(=O)C1(C=Nc2nccn2CC[CH]O)CCC1 + [H] (hydrogen atom) | 94.9 |
| C-C | [CH2]Cn1ccnc1N=CC1(S(C)(=O)=O)CCC1 + [CH2]O | 92.2 |
| C-C | [CH2]n1ccnc1N=CC1(S(C)(=O)=O)CCC1 + [CH2]CO | 89.3 |
| C-N | CS(=O)(=O)C1(C=NC2=NC=C[N]2)CCC1 + [CH2]CCO | 84.6 |
| C-S | [CH3] (methyl radical) + O=[S](=O)C1(C=Nc2nccn2CCCO)CCC1 | 73.6 |
| C-S | C[S](=O)=O + OCCCn1ccnc1N=C[C]1CCC1 | 54.2 |

CS(=O)(=O)C1(F)CNC(Cl)(OC(=O)c2noc(C(F)F)n2)C1C#N

| bond | radicals formed | bond dissociation enthalpy (kcal/mol) |
| --- | --- | --- |
| C-C | CS(=O)(=O)C1(F)[CH]C(Cl)(OC(=O)c2noc(C(F)F)n2)NC1 + [C]#N | 114.8 |
| C-C | CS(=O)(=O)C1(F)CNC(Cl)(OC(=O)c2n[c]on2)C1C#N + F[CH]F | 108.5 |
| C-C | CS(=O)(=O)C1(F)CNC(Cl)(O[C]=O)C1C#N + FC(F)c1n[c]no1 | 108.4 |
| C-F | CS(=O)(=O)[C]1CNC(Cl)(OC(=O)c2noc(C(F)F)n2)C1C#N + [F] (fluorine atom) | 108.1 |
| C-F | CS(=O)(=O)C1(F)CNC(Cl)(OC(=O)c2noc([CH]F)n2)C1C#N + [F] (fluorine atom) | 106.0 |
| C-H | [CH2]S(=O)(=O)C1(F)CNC(Cl)(OC(=O)c2noc(C(F)F)n2)C1C#N + [H] (hydrogen atom) | 105.0 |
| N-H | CS(=O)(=O)C1(F)C[N]C(Cl)(OC(=O)c2noc(C(F)F)n2)C1C#N + [H] (hydrogen atom) | 102.2 |
| C-H | CS(=O)(=O)C1(F)CNC(Cl)(OC(=O)c2noc([C](F)F)n2)C1C#N + [H] (hydrogen atom) | 96.0 |
| C-O | CS(=O)(=O)C1(F)CNC([O])(Cl)C1C#N + O=[C]c1noc(C(F)F)n1 | 95.4 |
| C-H | CS(=O)(=O)C1(F)CNC(Cl)(OC(=O)c2noc(C(F)F)n2)[C]1C#N + [H] (hydrogen atom) | 92.2 |
| C-H | CS(=O)(=O)C1(F)[CH]NC(Cl)(OC(=O)c2noc(C(F)F)n2)C1C#N + [H] (hydrogen atom) | 90.8 |
| C-O | CS(=O)(=O)C1(F)CN[C](Cl)C1C#N + [O]C(=O)c1noc(C(F)F)n1 | 86.9 |
| C-Cl | CS(=O)(=O)C1(F)CN[C](OC(=O)c2noc(C(F)F)n2)C1C#N + [Cl] (chlorine atom) | 78.0 |
| C-S | [CH3] (methyl radical) + N#CC1C(Cl)(OC(=O)c2noc(C(F)F)n2)NCC1(F)[S](=O)=O | 75.2 |
| C-S | C[S](=O)=O + N#CC1[C](F)CNC1(Cl)OC(=O)c1noc(C(F)F)n1 | 68.7 |

CS(=O)(=O)C1(NC(=O)c2ccc(NN)cn2)CCCSC1

| bond | radicals formed | bond dissociation enthalpy (kcal/mol) |
| --- | --- | --- |
| C-H | CS(=O)(=O)C1(NC(=O)c2[c]cc(NN)cn2)CCCSC1 + [H] (hydrogen atom) | 115.2 |
| C-H | CS(=O)(=O)C1(NC(=O)c2c[c]c(NN)cn2)CCCSC1 + [H] (hydrogen atom) | 111.9 |
| N-H | CS(=O)(=O)C1([N]C(=O)c2ccc(NN)cn2)CCCSC1 + [H] (hydrogen atom) | 109.4 |
| C-H | [CH2]S(=O)(=O)C1(NC(=O)c2ccc(NN)cn2)CCCSC1 + [H] (hydrogen atom) | 103.6 |
| C-H | CS(=O)(=O)C1(NC(=O)c2ccc(NN)[c]n2)CCCSC1 + [H] (hydrogen atom) | 102.6 |
| C-C | CS(=O)(=O)C1(N[C]=O)CCCSC1 + NNc1cc[c]nc1 | 100.0 |
| C-H | CS(=O)(=O)C1(NC(=O)c2ccc(NN)cn2)C[CH]CSC1 + [H] (hydrogen atom) | 97.2 |
| C-N | CS(=O)(=O)C1([NH])CCCSC1 + NNc1ccc([C]=O)nc1 | 96.9 |
| C-N | CS(=O)(=O)[C]1CCCSC1 + [NH]C(=O)c1ccc(NN)cn1 | 92.4 |
| C-N | CS(=O)(=O)C1(NC(=O)c2cc[c]cn2)CCCSC1 + [NH]N | 85.5 |
| N-H | CS(=O)(=O)C1(NC(=O)c2ccc(N[NH])cn2)CCCSC1 + [H] (hydrogen atom) | 75.7 |
| N-H | CS(=O)(=O)C1(NC(=O)c2ccc([N]N)cn2)CCCSC1 + [H] (hydrogen atom) | 70.8 |
| C-S | [CH3] (methyl radical) + NNc1ccc(C(=O)NC2([S](=O)=O)CCCSC2)nc1 | 64.6 |
| C-S | C[S](=O)=O + NNc1ccc(C(=O)N[C]2CCCSC2)nc1 | 59.7 |
| N-N | CS(=O)(=O)C1(NC(=O)c2ccc([NH])cn2)CCCSC1 + [NH2] (amino radical) | 55.1 |

CS(=O)(=O)C1(O)CCC1

| bond | radicals formed | bond dissociation enthalpy (kcal/mol) |
| --- | --- | --- |
| O-H | CS(=O)(=O)C1([O])CCC1 + [H] (hydrogen atom) | 106.6 |
| C-H | [CH2]S(=O)(=O)C1(O)CCC1 + [H] (hydrogen atom) | 104.4 |
| C-H | CS(=O)(=O)C1(O)C[CH]C1 + [H] (hydrogen atom) | 101.3 |
| C-H | CS(=O)(=O)C1(O)[CH]CC1 + [H] (hydrogen atom) | 101.0 |
| C-O | CS(=O)(=O)[C]1CCC1 + [OH] (hydroxyl radical) | 100.3 |
| C-S | C[S](=O)=O + O[C]1CCC1 | 72.1 |
| C-S | [CH3] (methyl radical) + O=[S](=O)C1(O)CCC1 | 71.1 |

CS(=O)(=O)C1(S(=O)(=O)Nc2ccccn2)CCSC1

| bond | radicals formed | bond dissociation enthalpy (kcal/mol) |
| --- | --- | --- |
| C-H | CS(=O)(=O)C1(S(=O)(=O)Nc2cc[c]cn2)CCSC1 + [H] (hydrogen atom) | 114.5 |
| C-H | CS(=O)(=O)C1(S(=O)(=O)Nc2c[c]ccn2)CCSC1 + [H] (hydrogen atom) | 111.7 |
| C-H | CS(=O)(=O)C1(S(=O)(=O)Nc2[c]cccn2)CCSC1 + [H] (hydrogen atom) | 111.6 |
| C-H | CS(=O)(=O)C1(S(=O)(=O)Nc2ccc[c]n2)CCSC1 + [H] (hydrogen atom) | 104.7 |
| C-H | [CH2]S(=O)(=O)C1(S(=O)(=O)Nc2ccccn2)CCSC1 + [H] (hydrogen atom) | 104.3 |
| C-N | CS(=O)(=O)C1(S([NH])(=O)=O)CCSC1 + [c]1ccccn1 | 103.0 |
| N-H | CS(=O)(=O)C1(S(=O)(=O)[N]c2ccccn2)CCSC1 + [H] (hydrogen atom) | 97.1 |
| C-H | CS(=O)(=O)C1(S(=O)(=O)Nc2ccccn2)[CH]CSC1 + [H] (hydrogen atom) | 96.6 |
| C-H | CS(=O)(=O)C1(S(=O)(=O)Nc2ccccn2)C[CH]SC1 + [H] (hydrogen atom) | 89.8 |
| C-H | CS(=O)(=O)C1(S(=O)(=O)Nc2ccccn2)[CH]SCC1 + [H] (hydrogen atom) | 82.4 |
| C-S | [CH3] (methyl radical) + O=[S](=O)C1(S(=O)(=O)Nc2ccccn2)CCSC1 | 68.9 |
| C-S | CS(=O)(=O)[C]1CCSC1 + O=[S](=O)Nc1ccccn1 | 64.7 |
| N-S | CS(=O)(=O)C1([S](=O)=O)CCSC1 + [NH]c1ccccn1 | 63.0 |
| C-S | C[S](=O)=O + O=S(=O)(Nc1ccccn1)[C]1CCSC1 | 60.7 |